Computed bonds broken and formed (gas phase, 298.15 K, bond dissociation enthalpies in kJ/mol, ±2 kJ/mol)

CCc1c[nH]c(N)n1 + water, O → Nc1nc(CCO)c[nH]1 + hydrogen, [H][H]: ΔH 77 kJ/mol
  broken: C-H in CCc1c[nH]c(N)n1 426, O-H in water, O 496
  formed: C-O in Nc1nc(CCO)c[nH]1 410, H-H in hydrogen, [H][H] 435

CCc1c[nH]c(OC(C)=O)n1 + hydrogen peroxide, OO → water, O + CC(=O)Oc1nc(CCO)c[nH]1: ΔH -268 kJ/mol
  broken: H-C in CCc1c[nH]c(OC(C)=O)n1 427, O-O in hydrogen peroxide, OO 210
  formed: H-O in water, O 496, C-O in CC(=O)Oc1nc(CCO)c[nH]1 409

CCc1c[nH]c(SC)n1 + water, O → methanol, CO + CCc1c[nH]c(S)n1: ΔH 63 kJ/mol
  broken: C-S in CCc1c[nH]c(SC)n1 265, O-H in water, O 496
  formed: C-O in methanol, CO 384, S-H in CCc1c[nH]c(S)n1 314

CCc1c[nH]c([N+](=O)[O-])n1 + ammonia, N → N[N+](=O)[O-] + CCc1c[nH]cn1: ΔH 57 kJ/mol
  broken: N-C in CCc1c[nH]c([N+](=O)[O-])n1 310, N-H in ammonia, N 449
  formed: N-N in N[N+](=O)[O-] 215, C-H in CCc1c[nH]cn1 487

CCc1c[nH]cn1 + ammonia, N → ethylamine, CCN + imidazole, c1c[nH]cn1: ΔH 55 kJ/mol
  broken: C-C in CCc1c[nH]cn1 454, N-H in ammonia, N 449
  formed: C-N in ethylamine, CCN 356, C-H in imidazole, c1c[nH]cn1 492